Distorted molecules: computed positions (Å) and forces (eV/Å, ±0.009); atoms in the order of the SMILES, hydrogens last

N[C@@](O)([SiH3])Cc1ccco1

Energy above the relaxed shape: 1.05 eV

atom x y z Fx Fy Fz
N1 0.38 -1.55 2.36 -0.25 0.23 -0.04
C2 0.54 -0.75 1.18 1.36 0.31 -0.11
O3 1.72 0.07 1.33 1.23 -0.20 0.13
Si4 0.78 -1.91 -0.31 -0.10 0.01 -0.05
C5 -0.52 0.27 1.03 -6.51 -5.19 0.49
C6 -0.75 0.88 -0.25 1.11 1.15 -0.76
C7 -1.60 0.84 -1.30 -0.10 -0.18 0.18
C8 -1.07 1.73 -2.29 0.04 -0.01 0.09
C9 0.07 2.24 -1.77 0.14 0.06 0.08
O10 0.28 1.74 -0.52 0.12 0.63 -0.99
H11 0.28 -0.95 3.17 0.00 -0.02 0.01
H12 1.21 -2.11 2.52 0.00 0.03 -0.06
H13 1.71 0.74 0.64 0.03 -0.03 0.02
H14 1.29 -1.13 -1.46 0.00 0.00 0.01
H15 1.79 -2.92 0.08 -0.01 0.02 0.03
H16 -0.48 -2.58 -0.68 0.02 0.00 0.00
H17 -0.70 0.85 1.88 0.43 1.35 1.16
H18 -1.59 -0.47 1.11 2.55 1.86 -0.17
H19 -2.49 0.24 -1.37 -0.01 -0.01 0.00
H20 -1.48 1.96 -3.26 -0.02 -0.01 0.01
H21 0.80 2.94 -2.12 -0.02 0.01 -0.03

N#Cc1ccc(CNC(=O)CCC(=O)O)cc1

Energy above the relaxed shape: 0.40 eV

atom x y z Fx Fy Fz
N1 2.13 -4.70 3.40 -0.81 0.91 -0.37
C2 1.42 -3.87 2.98 0.39 -0.44 -0.05
C3 0.57 -2.84 2.38 1.26 -0.85 0.80
C4 -0.76 -2.72 2.77 1.08 -2.09 1.24
C5 -1.51 -1.79 2.23 -3.00 2.99 -1.30
C6 -1.02 -0.84 1.29 -0.10 -0.89 0.40
C7 -1.91 0.23 0.73 0.53 0.33 0.12
N8 -1.61 0.57 -0.64 0.24 0.31 0.03
C9 -0.89 1.68 -0.93 0.54 0.80 -0.96
O10 -0.55 2.54 -0.12 -0.35 -0.89 -0.40
C11 -0.58 1.87 -2.45 -0.30 -0.26 0.94
C12 0.73 2.60 -2.66 -1.33 1.10 1.10
C13 1.88 1.84 -2.12 -0.70 -0.69 -0.66
O14 1.83 0.70 -1.69 0.21 0.48 0.13
O15 3.00 2.52 -2.27 1.60 -0.75 0.76
C16 0.30 -0.93 0.92 1.20 -0.79 0.06
C17 1.12 -1.96 1.49 -1.23 1.52 -1.10
H18 -1.13 -3.43 3.50 -0.15 0.04 -0.02
H19 -2.59 -1.68 2.49 0.91 -0.28 -0.05
H20 -1.75 1.14 1.30 -0.17 0.09 -0.02
H21 -2.94 -0.05 0.79 -0.68 -0.26 0.21
H22 -1.72 -0.13 -1.35 0.08 0.09 0.04
H23 -0.57 0.90 -2.96 -0.04 -0.11 -0.02
H24 -1.40 2.46 -2.84 -0.04 0.04 -0.14
H25 0.64 3.56 -2.06 0.37 -0.83 -0.81
H26 0.87 2.84 -3.71 0.20 0.08 0.10
H27 3.68 1.91 -1.91 -0.31 0.79 -0.39
H28 0.74 -0.27 0.16 -0.15 -0.18 0.37
H29 2.13 -2.02 1.16 0.78 -0.22 -0.02

CC(C)(C)/C=C\C=C/c1ccc(F)cc1

Energy above the relaxed shape: 0.61 eV

atom x y z Fx Fy Fz
C1 1.67 -0.61 3.72 2.07 -1.01 1.55
C2 1.76 -0.45 2.26 -0.18 0.62 -1.86
C3 2.88 0.57 1.90 -2.19 0.97 1.02
C4 2.07 -1.77 1.58 -0.01 -1.41 0.77
C5 0.40 0.05 1.78 -0.79 0.84 -1.98
C6 -0.08 0.29 0.50 2.08 -1.00 2.62
C7 0.64 0.12 -0.72 -0.74 0.13 -0.45
C8 0.11 0.19 -1.96 2.17 0.07 -0.10
C9 -1.23 0.39 -2.34 -3.32 -0.63 1.02
C10 -1.60 1.21 -3.38 -0.84 0.88 -1.88
C11 -2.94 1.39 -3.81 1.17 -1.44 2.09
C12 -3.91 0.69 -3.08 -0.48 1.45 -1.87
F13 -5.18 0.87 -3.47 -0.58 -0.01 -0.14
C14 -3.67 -0.13 -2.04 1.98 -0.22 0.89
C15 -2.32 -0.24 -1.67 0.34 -1.27 1.18
H16 1.45 0.29 4.25 -0.01 0.75 0.14
H17 2.66 -1.01 4.13 -1.28 0.51 -0.42
H18 0.90 -1.31 4.01 -0.45 -0.60 0.03
H19 3.81 0.24 2.27 1.06 -0.38 0.36
H20 2.93 0.73 0.84 0.16 0.06 -0.59
H21 2.61 1.54 2.38 0.46 -0.71 -0.46
H22 3.03 -2.16 1.99 -0.50 0.10 -0.33
H23 2.13 -1.72 0.51 0.12 0.18 -0.16
H24 1.28 -2.54 1.81 0.63 0.61 -0.05
H25 -0.30 0.30 2.56 -0.01 -0.04 0.14
H26 -1.06 0.65 0.45 -1.40 0.48 -0.14
H27 1.69 -0.01 -0.66 0.86 -0.18 0.00
H28 0.81 0.17 -2.80 -0.01 -0.06 0.18
H29 -0.86 1.72 -3.97 0.28 0.06 0.04
H30 -3.20 1.98 -4.64 -0.28 0.59 -0.70
H31 -4.44 -0.64 -1.52 -0.28 -0.16 0.14
H32 -2.10 -0.94 -0.81 -0.05 0.82 -1.03

CC(=O)C[C@@H](NB(O)O)C(=O)O

Energy above the relaxed shape: 1.50 eV

atom x y z Fx Fy Fz
C1 0.34 2.51 1.76 0.45 2.30 -1.01
C2 -0.29 1.46 0.97 -1.05 0.31 -0.56
O3 -1.23 1.70 0.22 0.56 -0.33 0.16
C4 0.25 0.12 1.23 -0.43 -2.05 -5.55
C5 -0.15 -0.94 -0.03 -1.79 1.51 2.43
N6 0.51 -0.66 -1.21 -0.88 1.41 -1.86
B7 -0.14 -0.03 -2.39 4.43 -3.15 -0.64
O8 -1.26 0.62 -2.40 -1.88 1.24 0.30
O9 0.60 -0.31 -3.59 -1.03 0.53 1.86
C10 0.08 -2.35 0.45 -4.00 5.33 2.45
O11 1.02 -2.88 0.11 5.60 -5.05 -2.00
O12 -0.74 -2.67 1.49 0.01 -2.94 0.20
H13 1.31 2.76 1.32 0.08 -0.32 -0.11
H14 0.56 2.21 2.76 -0.13 -0.18 1.03
H15 -0.23 3.44 1.65 0.02 -0.47 0.57
H16 -0.15 -0.25 2.07 -1.26 -1.30 3.40
H17 1.28 0.02 1.17 1.82 0.46 0.57
H18 -1.22 -0.82 -0.13 -0.31 0.15 -0.17
H19 1.33 -1.21 -1.36 0.44 -0.24 -0.22
H20 -1.52 0.87 -1.50 -0.23 0.24 0.03
H21 0.20 0.15 -4.32 -0.15 0.22 -0.47
H22 -0.56 -3.65 1.72 -0.26 2.36 -0.43

C#C[C@@H](C=O)/C=C\OC(C)=O

Energy above the relaxed shape: 2.48 eV

atom x y z Fx Fy Fz
C1 2.70 2.87 1.60 -9.21 -7.66 -5.61
C2 1.74 2.07 1.06 10.24 8.40 6.02
C3 0.93 1.34 0.28 -6.12 -5.22 2.32
C4 0.45 1.92 -0.92 2.76 3.14 -4.55
O5 -0.63 2.18 -1.32 -2.23 -0.31 0.38
C6 1.41 -0.04 -0.09 2.62 -1.47 0.23
C7 0.68 -1.16 -0.23 -0.34 3.03 0.61
O8 -0.67 -1.10 -0.06 0.86 1.48 0.31
C9 -1.36 -2.21 -0.24 -3.63 2.19 0.16
C10 -2.84 -1.87 -0.10 -0.44 -2.41 2.28
O11 -0.94 -3.26 -0.53 1.76 -3.11 -0.70
H12 3.38 3.43 2.07 2.28 1.96 1.79
H13 -0.10 1.14 0.93 2.13 0.39 -1.39
H14 1.32 2.26 -1.63 -0.66 -0.68 0.94
H15 2.55 -0.18 -0.13 -1.87 0.29 -0.21
H16 1.03 -2.09 -0.49 1.10 -2.00 -0.50
H17 -3.17 -1.18 -0.82 -0.20 1.25 -1.13
H18 -3.43 -2.83 -0.26 0.78 1.35 0.46
H19 -3.03 -1.43 0.93 0.18 -0.64 -1.39

C#CCSSCCC(C)=O

Energy above the relaxed shape: 1.02 eV

atom x y z Fx Fy Fz
C1 1.60 -0.85 3.67 -0.07 -0.66 -0.19
C2 1.39 -0.13 2.72 0.20 -0.22 1.09
C3 1.06 0.86 1.75 0.78 2.67 -0.33
S4 -0.70 0.81 1.47 -1.59 0.21 -0.71
S5 -1.07 2.37 0.13 0.12 -1.00 1.36
C6 -0.59 1.67 -1.43 1.61 0.91 -0.69
C7 -0.96 0.26 -1.75 -2.83 1.20 -0.02
C8 -0.06 -0.71 -1.24 4.38 -2.40 1.40
C9 -0.49 -2.18 -0.95 -5.00 5.40 -0.47
O10 1.14 -0.40 -1.14 -1.33 -0.66 0.05
H11 1.75 -1.66 4.36 0.03 0.48 -0.16
H12 1.19 1.95 2.15 0.46 -2.01 -0.71
H13 1.58 0.69 0.79 -0.14 0.27 0.47
H14 -0.99 2.41 -2.09 -0.71 0.17 -0.81
H15 0.48 1.80 -1.58 0.07 -0.18 0.29
H16 -1.96 0.11 -1.38 -0.64 -0.39 0.38
H17 -1.08 0.07 -2.79 0.24 0.18 -0.94
H18 -1.13 -2.41 -1.79 0.08 -0.80 -0.38
H19 0.25 -2.79 -0.74 3.74 -2.95 0.73
H20 -1.21 -2.09 -0.11 0.63 -0.22 -0.37